## Vibrations of c1cc2c(cn1)[C@@H]1CCCC[C@H]1SC2, C12H15NS (calculated, gas phase, harmonic)

Vibrational wavenumbers, cm⁻¹: 62, 93, 132, 178, 229, 249, 329, 334, 341, 353, 368, 421, 458, 473, 506, 529, 605, 667, 724, 748, 788, 794, 833, 846, 858, 869, 893, 909, 931, 952, 972, 992, 1011, 1066, 1071, 1078, 1118, 1123, 1134, 1158, 1189, 1213, 1230, 1235, 1240, 1263, 1274, 1290, 1307, 1320, 1336, 1346, 1365, 1373, 1378, 1391, 1397, 1448, 1479, 1488, 1492, 1496, 1507, 1527, 1612, 1644, 2984, 3019, 3022, 3026, 3027, 3035, 3050, 3076, 3080, 3081, 3087, 3118, 3171, 3186, 3191
Zero-point energy: 653 kJ/mol
Entropy at 298.15 K (vibrations below 60 cm^-1 counted as 60): 436.6 J/(mol K)
Rotational constants (GHz): 1.060, 0.509, 0.366